Computed bond dissociation enthalpies of NC(=O)CCC(=O)O (gas phase, 298.15 K, from a machine-learned potential, ±1.9 kJ/mol)

| bond | radicals formed | bond dissociation enthalpy (kJ/mol) |
| --- | --- | --- |
| C-C | [CH2]C(N)=O + [CH2]C(=O)O | 352.5 |
| C-C | N[C]=O + [CH2]CC(=O)O | 370.6 |
| C-H | NC(=O)C[CH]C(=O)O + hydrogen atom ([H]) | 391.0 |
| C-C | [CH2]CC(N)=O + O=[C]O | 394.9 |
| C-H | NC(=O)[CH]CC(=O)O + hydrogen atom ([H]) | 396.1 |
| C-N | amino radical ([NH2]) + O=[C]CCC(=O)O | 418.1 |
| C-O | NC(=O)CC[C]=O + hydroxyl radical ([OH]) | 461.2 |
| O-H | NC(=O)CCC([O])=O + hydrogen atom ([H]) | 462.6 |
| N-H | [NH]C(=O)CCC(=O)O + hydrogen atom ([H]) | 471.6 |